# Heats of reaction (computed, gas phase, 298.15 K, ±0.6 kcal/mol)

reaction: type; reaction enthalpy (kcal/mol); Gibbs energy of reaction (kcal/mol)
N#CCC1CCC(Br)C1N = N#CCC1CCC=C1N + Br (hydrogen bromide): reverse of the addition of hydrogen bromide to the C=C bond; 11.8; 1.1
N#CCC1CCC(O)C1N = N#CCC1CCC=C1N + O (water): reverse of the addition of water to the C=C bond; 6.3; -5.5
N#CCC1CCC(Br)C1(N)Br = N#CCC1CCC=C1N + BrBr (bromine): reverse of the addition of bromine to the C=C bond; 27.9; 15.8
N#CCC1(Cl)CCC=C1N + Cl (hydrogen chloride) = N#CCC1CCC=C1N + ClCl (chlorine): reverse of the chlorination of a saturated carbon; 32.3; 31.5
NC(=O)CC1CCC=C1N = N#CCC1CCC=C1N + O (water): reverse of the addition of water to the C≡N bond; 18.3; 7.0
N#CCC1CCCC1(N)O = N#CCC1CCC=C1N + O (water): reverse of the addition of water to the C=C bond; 11.2; -0.2
N#CCC1CCCC1(N)Cl = N#CCC1CCC=C1N + Cl (hydrogen chloride): reverse of the addition of hydrogen chloride to the C=C bond; 15.1; 3.8
N#CCC1CCC(Cl)C1N = N#CCC1CCC=C1N + Cl (hydrogen chloride): reverse of the addition of hydrogen chloride to the C=C bond; 9.8; -0.6
NC(=O)C1C=CC(Cl)C1 + Cl (hydrogen chloride) = NC(=O)C1C=CCC1 + ClCl (chlorine): reverse of the chlorination of a saturated carbon; 31.4; 30.6
CC1C=CCC1 + NC=O (formamide) = NC(=O)C1C=CCC1 + C (methane): reverse of the exchange of groups with methane; -8.5; -6.2
NC(=O)C1CCCC1Br = NC(=O)C1C=CCC1 + Br (hydrogen bromide): reverse of the addition of hydrogen bromide to the C=C bond; 16.7; 5.7
NC(=O)C1CCCC1O = NC(=O)C1C=CCC1 + O (water): reverse of the addition of water to the C=C bond; 11.4; 0.0
N (ammonia) + O=C(O)C1C=CCC1 = NC(=O)C1C=CCC1 + O (water): reverse of the hydrolysis of the C(=O)-N bond; -0.8; -0.8
NC(=O)C1CCC(Br)C1Br = NC(=O)C1C=CCC1 + BrBr (bromine): reverse of the addition of bromine to the C=C bond; 27.7; 15.9
NC(=O)C1CCC(Cl)C1 = NC(=O)C1C=CCC1 + Cl (hydrogen chloride): reverse of the addition of hydrogen chloride to the C=C bond; 15.4; 5.0
NC(=O)C1CCCC1Cl = NC(=O)C1C=CCC1 + Cl (hydrogen chloride): reverse of the addition of hydrogen chloride to the C=C bond; 14.9; 4.0
NC1CCCC1Br = NC1=CCCC1 + Br (hydrogen bromide): reverse of the addition of hydrogen bromide to the C=C bond; 12.0; 1.0
NC1CCCC1Cl = NC1=CCCC1 + Cl (hydrogen chloride): reverse of the addition of hydrogen chloride to the C=C bond; 10.1; -0.9
NC1=CC(Cl)CC1 + Cl (hydrogen chloride) = NC1=CCCC1 + ClCl (chlorine): reverse of the chlorination of a saturated carbon; 33.8; 33.3
NC1CCCC1O = NC1=CCCC1 + O (water): reverse of the addition of water to the C=C bond; 6.1; -5.3
NC1(O)CCCC1 = NC1=CCCC1 + O (water): reverse of the addition of water to the C=C bond; 10.5; -0.9
NC1(Cl)CCCC1 = NC1=CCCC1 + Cl (hydrogen chloride): reverse of the addition of hydrogen chloride to the C=C bond; 15.4; 4.3
NC1CCCC1 (aminocyclopentane) = NC1=CCCC1 + [H][H] (hydrogen): reverse of the hydrogenation of the C=C bond; 21.7; 13.0
NC1=CCC(Cl)C1 + Cl (hydrogen chloride) = NC1=CCCC1 + ClCl (chlorine): reverse of the chlorination of a saturated carbon; 31.5; 30.8
NCC1(Cl)CCCC1 = NCC1=CCCC1 + Cl (hydrogen chloride): reverse of the addition of hydrogen chloride to the C=C bond; 15.9; 4.8
NCC1(Br)CCCC1Br = NCC1=CCCC1 + BrBr (bromine): reverse of the addition of bromine to the C=C bond; 30.7; 18.8
NCC1CCCC1Cl = NCC1=CCCC1 + Cl (hydrogen chloride): reverse of the addition of hydrogen chloride to the C=C bond; 13.8; 2.9
NCC1=CCCC1Cl + Cl (hydrogen chloride) = NCC1=CCCC1 + ClCl (chlorine): reverse of the chlorination of a saturated carbon; 32.3; 31.9
CC1=CCCC1 + CN (methylamine) = NCC1=CCCC1 + C (methane): reverse of the exchange of groups with methane; -4.0; -2.0
NCC1CCCC1O = NCC1=CCCC1 + O (water): reverse of the addition of water to the C=C bond; 9.8; -1.8
NCC1CCCC1Br = NCC1=CCCC1 + Br (hydrogen bromide): reverse of the addition of hydrogen bromide to the C=C bond; 15.9; 4.8
NC(Cl)C1=CCCC1 + Cl (hydrogen chloride) = NCC1=CCCC1 + ClCl (chlorine): reverse of the chlorination of a saturated carbon; 35.4; 34.7
NCC1CCCC1 (aminomethylcyclopentane) = NCC1C=CCC1 + [H][H] (hydrogen): reverse of the hydrogenation of the C=C bond; 26.0; 18.0
NCC1CCC(Br)C1 = NCC1C=CCC1 + Br (hydrogen bromide): reverse of the addition of hydrogen bromide to the C=C bond; 16.2; 5.4
CC1C=CCC1 + CN (methylamine) = NCC1C=CCC1 + C (methane): reverse of the exchange of groups with methane; -5.1; -2.9
NCC1CCCC1Br = NCC1C=CCC1 + Br (hydrogen bromide): reverse of the addition of hydrogen bromide to the C=C bond; 17.1; 6.5
NCC1CCC(Cl)C1 = NCC1C=CCC1 + Cl (hydrogen chloride): reverse of the addition of hydrogen chloride to the C=C bond; 14.4; 3.6
NCC1CCC(Br)C1Br = NCC1C=CCC1 + BrBr (bromine): reverse of the addition of bromine to the C=C bond; 29.4; 18.0
NCC1(Cl)C=CCC1 + Cl (hydrogen chloride) = NCC1C=CCC1 + ClCl (chlorine): reverse of the chlorination of a saturated carbon; 34.0; 33.4
NCC1CCCC1Cl = NCC1C=CCC1 + Cl (hydrogen chloride): reverse of the addition of hydrogen chloride to the C=C bond; 15.0; 4.5
O=C(O)C1CCC(Br)C1 = O=C(O)C1C=CCC1 + Br (hydrogen bromide): reverse of the addition of hydrogen bromide to the C=C bond; 16.7; 5.7
CNC(=O)C1C=CCC1 + O (water) = O=C(O)C1C=CCC1 + CN (methylamine): reverse of the condensation of the acid with methylamine; 6.5; 5.9
COC(=O)C1C=CCC1 + O (water) = O=C(O)C1C=CCC1 + CO (methanol): reverse of the esterification with methanol; 4.9; 3.7
O=C(O)C1CCCC1 (carboxycyclopentane) = O=C(O)C1C=CCC1 + [H][H] (hydrogen): reverse of the hydrogenation of the C=C bond; 27.0; 18.2
O=C(O)C1CCC(O)C1 = O=C(O)C1C=CCC1 + O (water): reverse of the addition of water to the C=C bond; 10.8; -1.3
C1=CCCC1 + O=C=O (carbon dioxide) = O=C(O)C1C=CCC1: reverse of the loss of carbon dioxide; 5.4; 15.9
O=C(O)C1C=CCC1Cl + Cl (hydrogen chloride) = O=C(O)C1C=CCC1 + ClCl (chlorine): reverse of the chlorination of a saturated carbon; 29.9; 29.3
CC1C=CCC1 + O=CO (formic acid) = O=C(O)C1C=CCC1 + C (methane): reverse of the exchange of groups with methane; -9.4; -7.6
CC1=CCCC1 + O=C=O (carbon dioxide) = O=C(O)CC1=CCCC1: reverse of the loss of carbon dioxide; 7.6; 18.2
O=C(O)CC1=CCC(Cl)C1 + Cl (hydrogen chloride) = O=C(O)CC1=CCCC1 + ClCl (chlorine): reverse of the chlorination of a saturated carbon; 31.3; 30.6
COC(=O)CC1=CCCC1 + O (water) = O=C(O)CC1=CCCC1 + CO (methanol): reverse of the esterification with methanol; 4.8; 3.5
O=C(O)CC1CCCC1 (carboxymethylcyclopentane) = O=C(O)CC1=CCCC1 + [H][H] (hydrogen): reverse of the hydrogenation of the C=C bond; 25.7; 17.2
O=C(O)CC1(Cl)CCCC1 = O=C(O)CC1=CCCC1 + Cl (hydrogen chloride): reverse of the addition of hydrogen chloride to the C=C bond; 13.8; 2.4
O=C(O)CC1=CC(Cl)CC1 + Cl (hydrogen chloride) = O=C(O)CC1=CCCC1 + ClCl (chlorine): reverse of the chlorination of a saturated carbon; 31.9; 31.3
CNC(=O)CC1=CCCC1 + O (water) = O=C(O)CC1=CCCC1 + CN (methylamine): reverse of the condensation of the acid with methylamine; 7.5; 7.1
O=C(O)CC1CCCC1O = O=C(O)CC1=CCCC1 + O (water): reverse of the addition of water to the C=C bond; 9.5; -2.7
COC(O)C1=CCCC1 = O=CC1=CCCC1 + CO (methanol): reverse of the addition of methanol to the carbonyl group; 7.6; -5.0
C=O (formaldehyde) + CC1=CCCC1 = O=CC1=CCCC1 + C (methane): reverse of the exchange of groups with methane; -12.7; -11.4
CN=CC1=CCCC1 + O (water) = O=CC1=CCCC1 + CN (methylamine): reverse of the imine formation with methylamine; 5.7; 4.3
O=CC1(O)CCCC1 = O=CC1=CCCC1 + O (water): reverse of the addition of water to the C=C bond; 8.2; -3.2
O=CC1CCCC1Br = O=CC1=CCCC1 + Br (hydrogen bromide): reverse of the addition of hydrogen bromide to the C=C bond; 11.5; 0.7
O=C(O)C1=CCCC1 + O (water) = O=CC1=CCCC1 + OO (hydrogen peroxide): reverse of the oxidation of the C(=O)-H group with hydrogen peroxide; 86.7; 85.3
ON=CC1=CCCC1 + O (water) = O=CC1=CCCC1 + NO (hydroxylamine): reverse of the oxime formation; 13.8; 12.3
O=CC1=CCCC1Cl + Cl (hydrogen chloride) = O=CC1=CCCC1 + ClCl (chlorine): reverse of the chlorination of a saturated carbon; 29.9; 29.2